# Proton affinities (computed, gas phase, 298.15 K, machine-learned potential, ±2 kJ/mol)

## Nc1nc2ccccc2[nH]1

ion formed	atom	proton affinity (kJ/mol)
Nc1[nH]c2ccccc2[nH+]1	N	972
[NH3+]c1nc2ccccc2[nH]1	N	833

## O=C(O)c1ccc2nc(-c3ccccc3)[nH]c2c1

ion formed	atom	proton affinity (kJ/mol)
O=C(O)c1ccc2[nH+]c(-c3ccccc3)[nH]c2c1	N	961
OC(=[OH+])c1ccc2nc(-c3ccccc3)[nH]c2c1	O	865

## O=C(O)c1ccc2nc(C(=O)O)[nH]c2c1

ion formed	atom	proton affinity (kJ/mol)
O=C(O)c1ccc2[nH+]c(C(=O)O)[nH]c2c1	N	911
O=C(O)c1nc2ccc(C(O)=[OH+])cc2[nH]1	O	824
O=C(O)c1ccc2nc(C(O)=[OH+])[nH]c2c1	O	818
O=C(O)c1ccc2nc(C(=O)[OH2+])[nH]c2c1	O	740

## O=C(O)c1ccc2nc(Cl)[nH]c2c1

ion formed	atom	proton affinity (kJ/mol)
O=C(O)c1ccc2[nH+]c(Cl)[nH]c2c1	N	912
OC(=[OH+])c1ccc2nc(Cl)[nH]c2c1	O	838